## Bond lengths and angles (calculated, gas phase, atoms numbered as in the SMILES, hydrogens last)

### FC(F)(F)O[C@H]1CCS[C@H]1Cl

bond,length (Å)
F1-C2,1.317
C2-F3,1.339
C2-F4,1.339
C2-O5,1.340
O5-C6,1.428
C6-C7,1.515
C7-C8,1.525
C8-S9,1.834
S9-C10,1.791
C10-Cl11,1.792
C10-C6,1.531
C6-H12,1.092
C7-H13,1.089
C7-H14,1.088
C8-H15,1.087
C8-H16,1.086
C10-H17,1.084

angle,value (degrees)
F1-C2-F3,108.6
F1-C2-F4,108.4
F1-C2-O5,108.4
F3-C2-F4,106.3
F3-C2-O5,112.7
F4-C2-O5,112.4
C2-O5-C6,116.0
O5-C6-C7,108.4
O5-C6-C10,114.2
C7-C6-C10,106.3
C6-C7-C8,106.4
C7-C8-S9,106.9
C8-S9-C10,94.4
S9-C10-Cl11,113.8

### c1n[nH]c2c1CCCCCC2

bond,length (Å)
C1:N2,1.330
N2:N3,1.345
N3:C4,1.355
C4:C5,1.380
C5-C6,1.491
C6-C7,1.534
C7-C8,1.527
C8-C9,1.541
C9-C10,1.531
C10-C11,1.533
C5:C1,1.410
C11-C4,1.491
C1-H12,1.078
N3-H13,1.003
C6-H14,1.091
C6-H15,1.093
C7-H16,1.093
C7-H17,1.092
C8-H18,1.091
C8-H19,1.092
C9-H20,1.091
C9-H21,1.094
C10-H22,1.092
C10-H23,1.093
C11-H24,1.093
C11-H25,1.092

angle,value (degrees)
N2-C1-C5,112.2
C1-N2-N3,103.8
N2-N3-C4,113.6
N3-C4-C5,106.0
N3-C4-C11,123.3
C5-C4-C11,130.7
C4-C5-C6,125.3
C4-C5-C1,104.4
C6-C5-C1,130.1
C5-C6-C7,112.7
C6-C7-C8,114.3
C7-C8-C9,115.4
C8-C9-C10,115.5
C9-C10-C11,115.8

### CO[C@H]1CC[C@H](C=O)C[C@@H]1C(C)(C)C

bond,length (Å)
C1-O2,1.409
O2-C3,1.418
C3-C4,1.525
C4-C5,1.521
C5-C6,1.515
C6-C7,1.504
C7=O8,1.207
C6-C9,1.532
C9-C10,1.536
C10-C11,1.559
C11-C12,1.532
C11-C13,1.529
C11-C14,1.532
C10-C3,1.533
C1-H15,1.092
C1-H16,1.087
C1-H17,1.095
C3-H18,1.100
C4-H19,1.093
C4-H20,1.090
C5-H21,1.093
C5-H22,1.090
C6-H23,1.099
C7-H24,1.107
C9-H25,1.089
C9-H26,1.096
C10-H27,1.098
C12-H28,1.092
C12-H29,1.092
C12-H30,1.085
C13-H31,1.092
C13-H32,1.089
C13-H33,1.091
C14-H34,1.092
C14-H35,1.090
C14-H36,1.091

angle,value (degrees)
C1-O2-C3,113.3
O2-C3-C4,110.5
O2-C3-C10,109.8
C4-C3-C10,111.5
C3-C4-C5,111.6
C4-C5-C6,109.7
C5-C6-C7,113.0
C5-C6-C9,111.6
C7-C6-C9,109.0
C6-C7-O8,124.8
C6-C9-C10,112.5
C9-C10-C11,113.0
C9-C10-C3,107.4
C11-C10-C3,114.6

### CO[C@H]1CC[C@@H](C=O)C[C@@H]1C(C)(C)C

bond,length (Å)
C1-O2,1.409
O2-C3,1.418
C3-C4,1.525
C4-C5,1.523
C5-C6,1.520
C6-C7,1.510
C7=O8,1.207
C6-C9,1.531
C9-C10,1.537
C10-C11,1.559
C11-C12,1.529
C11-C13,1.532
C11-C14,1.533
C10-C3,1.534
C1-H15,1.092
C1-H16,1.095
C1-H17,1.087
C3-H18,1.101
C4-H19,1.091
C4-H20,1.090
C5-H21,1.089
C5-H22,1.093
C6-H23,1.097
C7-H24,1.108
C9-H25,1.089
C9-H26,1.094
C10-H27,1.099
C12-H28,1.089
C12-H29,1.091
C12-H30,1.092
C13-H31,1.092
C13-H32,1.085
C13-H33,1.092
C14-H34,1.091
C14-H35,1.090
C14-H36,1.092

angle,value (degrees)
C1-O2-C3,113.4
O2-C3-C4,110.6
O2-C3-C10,109.9
C4-C3-C10,111.0
C3-C4-C5,111.7
C4-C5-C6,110.7
C5-C6-C7,112.7
C5-C6-C9,112.2
C7-C6-C9,109.6
C6-C7-O8,125.3
C6-C9-C10,113.0
C9-C10-C11,112.9
C9-C10-C3,107.1
C11-C10-C3,114.9

### CP(C)[C@H]1C[C@H](CCc2nccc3ccccc23)[C@@H]2SCC[C@@H]2C1

bond,length (Å)
C1-P2,1.840
P2-C3,1.836
P2-C4,1.863
C4-C5,1.532
C5-C6,1.526
C6-C7,1.528
C7-C8,1.536
C8-C9,1.503
C9:N10,1.318
N10:C11,1.360
C11:C12,1.366
C12:C13,1.414
C13:C14,1.416
C14:C15,1.371
C15:C16,1.412
C16:C17,1.372
C17:C18,1.418
C6-C19,1.529
C19-S20,1.839
S20-C21,1.825
C21-C22,1.530
C22-C23,1.525
C23-C24,1.528
C24-C4,1.530
C18:C9,1.431
C23-C19,1.530
C18:C13,1.415
C1-H25,1.090
C1-H26,1.092
C1-H27,1.089
C3-H28,1.089
C3-H29,1.093
C3-H30,1.091
C4-H31,1.096
C5-H32,1.095
C5-H33,1.090
C6-H34,1.096
C7-H35,1.094
C7-H36,1.093
C8-H37,1.088
C8-H38,1.091
C11-H39,1.082
C12-H40,1.081
C14-H41,1.082
C15-H42,1.081
C16-H43,1.081
C17-H44,1.080
C19-H45,1.093
C21-H46,1.087
C21-H47,1.088
C22-H48,1.091
C22-H49,1.091
C23-H50,1.093
C24-H51,1.094
C24-H52,1.092

angle,value (degrees)
C1-P2-C3,98.5
C1-P2-C4,98.6
C3-P2-C4,98.9
P2-C4-C5,112.2
P2-C4-C24,112.2
C5-C4-C24,109.2
C4-C5-C6,112.2
C5-C6-C7,112.6
C5-C6-C19,112.1
C7-C6-C19,110.8
C6-C7-C8,114.2
C7-C8-C9,112.2
C8-C9-N10,116.3
C8-C9-C18,121.2

### CP(C)[C@H]1C[C@H]2CCS[C@H]2[C@H](CCc2nccc3ccccc23)C1

bond,length (Å)
C1-P2,1.840
P2-C3,1.840
P2-C4,1.851
C4-C5,1.529
C5-C6,1.529
C6-C7,1.526
C7-C8,1.529
C8-S9,1.824
S9-C10,1.832
C10-C11,1.531
C11-C12,1.534
C12-C13,1.528
C13-C14,1.510
C14:N15,1.316
N15:C16,1.357
C16:C17,1.366
C17:C18,1.413
C18:C19,1.416
C19:C20,1.370
C20:C21,1.412
C21:C22,1.372
C22:C23,1.419
C11-C24,1.529
C24-C4,1.528
C10-C6,1.532
C23:C14,1.432
C23:C18,1.418
C1-H25,1.090
C1-H26,1.092
C1-H27,1.089
C3-H28,1.089
C3-H29,1.093
C3-H30,1.090
C4-H31,1.098
C5-H32,1.094
C5-H33,1.092
C6-H34,1.094
C7-H35,1.092
C7-H36,1.091
C8-H37,1.087
C8-H38,1.088
C10-H39,1.092
C11-H40,1.093
C12-H41,1.090
C12-H42,1.093
C13-H43,1.093
C13-H44,1.088
C16-H45,1.082
C17-H46,1.081
C19-H47,1.082
C20-H48,1.081
C21-H49,1.081
C22-H50,1.079
C24-H51,1.091
C24-H52,1.093

angle,value (degrees)
C1-P2-C3,98.0
C1-P2-C4,99.7
C3-P2-C4,99.7
P2-C4-C5,110.3
P2-C4-C24,110.6
C5-C4-C24,108.6
C4-C5-C6,112.9
C5-C6-C7,111.3
C5-C6-C10,112.8
C7-C6-C10,105.0
C6-C7-C8,107.3
C7-C8-S9,106.1
C8-S9-C10,94.4
S9-C10-C11,112.2